# Conformers, calculated (isolated molecules, atoms numbered as in the SMILES, hydrogens last, ±0.004 eV)

## COc1ccc(CO/C=C/c2ccco2)cc1

conformer  shape                                                                                        relative energy (eV)
1          C1-O2-C3-C4 180°; C5-C6-C7-O8 -149°; C6-C7-O8-C9 73°; C7-O8-C9-C10 -4°; C9-C10-C11-C12 177°  0.000
2          C1-O2-C3-C4 -1°; C5-C6-C7-O8 -147°; C6-C7-O8-C9 73°; C7-O8-C9-C10 -2°; C9-C10-C11-C12 178°   0.002
3          C1-O2-C3-C4 0°; C5-C6-C7-O8 -56°; C6-C7-O8-C9 178°; C7-O8-C9-C10 2°; C9-C10-C11-C12 -179°    0.008

## COc1ccc(CO/C=C/c2cccs2)cc1

conformer  shape                                                                                         relative energy (eV)
1          C1-O2-C3-C4 1°; C5-C6-C7-O8 32°; C6-C7-O8-C9 74°; C7-O8-C9-C10 -4°; C9-C10-C11-C12 175°       0.000
2          C1-O2-C3-C4 179°; C5-C6-C7-O8 153°; C6-C7-O8-C9 -74°; C7-O8-C9-C10 4°; C9-C10-C11-C12 -168°   0.001
3          C1-O2-C3-C4 -1°; C5-C6-C7-O8 -149°; C6-C7-O8-C9 74°; C7-O8-C9-C10 -4°; C9-C10-C11-C12 175°    0.003
4          C1-O2-C3-C4 -179°; C5-C6-C7-O8 132°; C6-C7-O8-C9 179°; C7-O8-C9-C10 1°; C9-C10-C11-C12 -179°  0.012
5          C1-O2-C3-C4 -180°; C5-C6-C7-O8 72°; C6-C7-O8-C9 -178°; C7-O8-C9-C10 -2°; C9-C10-C11-C12 2°    0.045